**Bond dissociation enthalpy by substituent, computed (gas phase, 298.15 K, machine-learned potential, ±3 kJ/mol)**

substituent: molecule, product, bond dissociation enthalpy (kJ/mol)
dimethylamino: CN(C)CC(=O)C(=O)Cc1ccc(Cl)cc1, CN(C)[CH]C(=O)C(=O)Cc1ccc(Cl)cc1 + [H], 294
tert-butyl: CC(C)(C)CC(=O)C(=O)Cc1ccc(Cl)cc1, CC(C)(C)[CH]C(=O)C(=O)Cc1ccc(Cl)cc1 + [H], 384
carboxy: O=C(O)CC(=O)C(=O)Cc1ccc(Cl)cc1, O=C(O)[CH]C(=O)C(=O)Cc1ccc(Cl)cc1 + [H], 397
H: CC(=O)C(=O)Cc1ccc(Cl)cc1, [CH2]C(=O)C(=O)Cc1ccc(Cl)cc1 + [H], 398
nitro: O=C(Cc1ccc(Cl)cc1)C(=O)C[N+](=O)[O-], O=C([CH][N+](=O)[O-])C(=O)Cc1ccc(Cl)cc1 + [H], 407